**Computed effects of one substituent (isolated molecules, 298.15 K, ±0.6 kcal/mol)**

Addition of methanol to the carbonyl group with CO:

substituent: molecule, product, reaction enthalpy (kcal/mol)
ethynyl: C#CCC(CC=O)OC(F)(F)F, C#CCC(CC(O)OC)OC(F)(F)F, -14.4
H: CC(CC=O)OC(F)(F)F, COC(O)CC(C)OC(F)(F)F, -13.4
4-methylphenyl: Cc1ccc(CC(CC=O)OC(F)(F)F)cc1, COC(O)CC(Cc1ccc(C)cc1)OC(F)(F)F, -13.4
acetoxy: CC(=O)OCC(CC=O)OC(F)(F)F, COC(O)CC(COC(C)=O)OC(F)(F)F, -13.2
ethyl: CCCC(CC=O)OC(F)(F)F, CCCC(CC(O)OC)OC(F)(F)F, -11.7
hydroxymethyl: O=CCC(CCO)OC(F)(F)F, COC(O)CC(CCO)OC(F)(F)F, -11.7
isopropenyl: C=C(C)CC(CC=O)OC(F)(F)F, C=C(C)CC(CC(O)OC)OC(F)(F)F, -10.2

Bond dissociation enthalpy:

substituent: molecule, product, bond dissociation enthalpy (kcal/mol)
ethyl: CCc1cc2cccc(S)c2[nH]1, CCc1cc2cc[c]c(S)c2[nH]1 + [H], 113.9
benzyl: Sc1cccc2cc(Cc3ccccc3)[nH]c12, Sc1[c]ccc2cc(Cc3ccccc3)[nH]c12 + [H], 113.9
dimethylamino: CN(C)c1cc2cccc(S)c2[nH]1, CN(C)c1cc2cc[c]c(S)c2[nH]1 + [H], 113.9
hydroxymethyl: OCc1cc2cccc(S)c2[nH]1, OCc1cc2cc[c]c(S)c2[nH]1 + [H], 113.9
ethynyl: C#Cc1cc2cccc(S)c2[nH]1, C#Cc1cc2cc[c]c(S)c2[nH]1 + [H], 113.9
amino: Nc1cc2cccc(S)c2[nH]1, Nc1cc2cc[c]c(S)c2[nH]1 + [H], 113.9
methoxy: COc1cc2cccc(S)c2[nH]1, COc1cc2cc[c]c(S)c2[nH]1 + [H], 114.0
methylsulfonyl: CS(=O)(=O)c1cc2cccc(S)c2[nH]1, CS(=O)(=O)c1cc2cc[c]c(S)c2[nH]1 + [H], 114.0

propynyl: CC#CC(O)(C#N)Cc1ccc(OC)cc1, CC#C[C](O)Cc1ccc(OC)cc1 + [C]#N, 100.3
methylthio: COc1ccc(CC(O)(C#N)SC)cc1, COc1ccc(C[C](O)SC)cc1 + [C]#N, 108.6
difluoromethyl: COc1ccc(CC(O)(C#N)C(F)F)cc1, COc1ccc(C[C](O)C(F)F)cc1 + [C]#N, 110.3
amino: COc1ccc(CC(N)(O)C#N)cc1, COc1ccc(C[C](N)O)cc1 + [C]#N, 111.9
aminomethyl: COc1ccc(CC(O)(C#N)CN)cc1, COc1ccc(C[C](O)CN)cc1 + [C]#N, 113.5
H: COc1ccc(CC(O)C#N)cc1, COc1ccc(C[CH]O)cc1 + [C]#N, 114.3